# Bond strengths, calculated (gas phase, 298.15 K, from a machine-learned potential, ±2 kJ/mol)

## c1ccc(NCC2CCCCCC3SCCCCC23)cc1

bond  radicals formed                         bond dissociation enthalpy (kJ/mol)
C-N   [c]1ccccc1 + [NH]CC1CCCCCC2SCCCCC12     422
C-N   [NH]c1ccccc1 + [CH2]C1CCCCCC2SCCCCC12   309
C-C   [CH2]Nc1ccccc1 + [CH]1CCCCCC2SCCCCC12   314
C-H   [c]1ccc(NCC2CCCCCC3SCCCCC23)cc1 + [H]   478
C-H   [c]1cccc(NCC2CCCCCC3SCCCCC23)c1 + [H]   474
C-H   [c]1ccccc1NCC1CCCCCC2SCCCCC12 + [H]     472
N-H   c1ccc([N]CC2CCCCCC3SCCCCC23)cc1 + [H]   375
C-H   [CH](Nc1ccccc1)C1CCCCCC2SCCCCC12 + [H]  382
C-H   c1ccc(NC[C]2CCCCCC3SCCCCC23)cc1 + [H]   388
C-H   [CH]1CCCCC2SCCCCC2C1CNc1ccccc1 + [H]    400
C-H   [CH]1CCCC2SCCCCC2C(CNc2ccccc2)C1 + [H]  404
C-H   [CH]1CCC(CNc2ccccc2)C2CCCCSC2CC1 + [H]  408
C-H   [CH]1CCCC(CNc2ccccc2)C2CCCCSC2C1 + [H]  395
C-H   [CH]1CCCCC(CNc2ccccc2)C2CCCCSC12 + [H]  397
C-H   c1ccc(NCC2CCCCC[C]3SCCCCC32)cc1 + [H]   369
C-H   [CH]1CCCC2C(CNc3ccccc3)CCCCCC2S1 + [H]  388
C-H   [CH]1CCC2C(CNc3ccccc3)CCCCCC2SC1 + [H]  406
C-H   [CH]1CCSC2CCCCCC(CNc3ccccc3)C2C1 + [H]  407
C-H   [CH]1CCCSC2CCCCCC(CNc3ccccc3)C12 + [H]  402
C-H   c1ccc(NCC2CCCCCC3SCCCC[C]23)cc1 + [H]   360

## CSc1cc(C(=O)O)n[nH]1

bond  radicals formed                 bond dissociation enthalpy (kJ/mol)
C-S   [CH3] + O=C(O)c1cc([S])[nH]n1   270
C-S   C[S] + O=C(O)c1c[c][nH]n1       390
C-C   CSc1c[c]n[nH]1 + O=[C]O         459
C-O   CSc1cc([C]=O)n[nH]1 + [OH]      457
C-H   [CH2]Sc1cc(C(=O)O)n[nH]1 + [H]  400
C-H   CSc1[c]c(C(=O)O)n[nH]1 + [H]    513
O-H   CSc1cc(C([O])=O)n[nH]1 + [H]    462
N-H   CSC1=CC(C(=O)O)=N[N]1 + [H]     408

## CCCN=CCN(C)C

bond  radicals formed          bond dissociation enthalpy (kJ/mol)
C-C   [CH3] + [CH2]CN=CCN(C)C  379
C-C   [CH2]C + [CH2]N=CCN(C)C  327
C-N   [CH2]CC + CN(C)CC=[N]    316
C-C   [CH]=NCCC + [CH2]N(C)C   342
C-N   [CH2]C=NCCC + C[N]C      286
C-N   CCCN=CC[N]C + [CH3]      332
C-H   [CH2]CCN=CCN(C)C + [H]   425
C-H   C[CH]CN=CCN(C)C + [H]    418
C-H   CC[CH]N=CCN(C)C + [H]    363
C-H   CCCN=[C]CN(C)C + [H]     409
C-H   CCCN=C[CH]N(C)C + [H]    336
C-H   [CH2]N(C)CC=NCCC + [H]   391

## CS(=O)(=O)CN

bond  radicals formed          bond dissociation enthalpy (kJ/mol)
C-S   [CH3] + NC[S](=O)=O      290
C-S   C[S](=O)=O + [CH2]N      276
C-N   [CH2]S(C)(=O)=O + [NH2]  376
C-H   [CH2]S(=O)(=O)CN + [H]   437
C-H   CS(=O)(=O)[CH]N + [H]    376
N-H   CS(=O)(=O)C[NH] + [H]    427